# Calculated deprotonation enthalpies of COc1ccc(NC(C)=O)nn1 (isolated molecules, 298.15 K, ±2 kJ/mol)

ion formed	atom	deprotonation enthalpy (kJ/mol)
COc1ccc([N-]C(C)=O)nn1	N	1452.4
[CH2-]C(=O)Nc1ccc(OC)nn1	C	1514.9